Reaction thermochemistry, computed (isolated molecules, 298.15 K, ±0.03 eV)

reaction	type	reaction enthalpy (eV)	ΔG (eV)	log10 K
COC1CC(C2CC2)OC1=O + chlorine, ClCl = COC1CC(C2(Cl)CC2)OC1=O + hydrogen chloride, Cl	chlorination of a saturated carbon	-1.263	-1.224	20.7
COC1CC(C=O)C(=O)O1 + water, O = COC1CC(C(O)O)C(=O)O1	hydration of the carbonyl group	-0.472	0.056	-0.9
COC1CC(C=O)OC1=O + methylamine, CN = CN=CC1CC(OC)C(=O)O1 + water, O	imine formation with methylamine	-0.270	-0.207	3.5
COC1CC(CN)C(=O)O1 + methane, C = methylamine, CN + COC1CC(C)C(=O)O1	exchange of groups with methane	0.266	0.168	-2.8
COC1CC(CO)C(=O)O1 = C=C1CC(OC)OC1=O + water, O	loss of water	0.438	-0.065	1.1
COC1CC(CO)OC1=O = C=C1CC(OC)C(=O)O1 + water, O	loss of water	0.363	-0.123	2.1
COC1CC(F)C(=O)O1 + chlorine, ClCl = O=C1OC(OCCl)CC1F + hydrogen chloride, Cl	chlorination of a saturated carbon	-1.322	-1.292	21.8
COC1CC(N(C)C)OC1=O + chlorine, ClCl = CN(C)C1CC(OCCl)C(=O)O1 + hydrogen chloride, Cl	chlorination of a saturated carbon	-1.403	-1.364	23.1
COC1CC(N)C(=O)O1 + chlorine, ClCl = COC1(Cl)CC(N)C(=O)O1 + hydrogen chloride, Cl	chlorination of a saturated carbon	-1.335	-1.307	22.1
COC1CC(O)C(=O)O1 = COC1CC(=O)C(=O)O1 + hydrogen, [H][H]	loss of hydrogen from the alcohol	1.006	0.617	-10.4
COC1CC(O)OC1=O + chlorine, ClCl = O=C1OC(O)CC1OCCl + hydrogen chloride, Cl	chlorination of a saturated carbon	-1.373	-1.363	23.0
COC1CC(OC(C)=O)OC1=O + chlorine, ClCl = COC1C(=O)OC(OC(C)=O)C1Cl + hydrogen chloride, Cl	chlorination of a saturated carbon	-1.115	-1.093	18.5